# Computed electron affinities of radicals (gas phase, 298.15 K, machine-learned potential, ±0.5 kcal/mol)

radical: anion, electron affinity (kcal/mol)
[CH2]C(=O)c1coc(CC)n1: [CH2-]C(=O)c1coc(CC)n1, 45.9
CCc1nc(C([O])=O)co1: CCc1nc(C(=O)[O-])co1, 82.7